Bonds broken and formed (computed, isolated molecules, 298.15 K, bond dissociation enthalpies in kcal/mol, from a machine-learned potential, ±0.6 kcal/mol)

CC(=O)OC(=O)CCCO + chloromethane, CCl -> ethanol, CCO + CC(=O)OC(=O)CCCl
Broken: C-C in CC(=O)OC(=O)CCCO 89.6, C-Cl in chloromethane, CCl 83.6
Formed: C-C in ethanol, CCO 87.0, C-Cl in CC(=O)OC(=O)CCCl 84.2
ΔH = 173.2 - 171.2 = 2.0 kcal/mol

CC(=O)OC(=O)CCc1ccccc1 + hydrogen chloride, Cl -> CC(=O)OC(=O)Cl + ethylbenzene, CCc1ccccc1
Broken: C-C in CC(=O)OC(=O)CCc1ccccc1 91.2, Cl-H in hydrogen chloride, Cl 103.0
Formed: C-Cl in CC(=O)OC(=O)Cl 81.1, C-H in ethylbenzene, CCc1ccccc1 101.8
ΔH = 194.2 - 182.9 = 11.3 kcal/mol

CC(=O)OC(=O)CCl + chloromethane, CCl -> methane, C + O=C(CCl)OC(=O)CCl
Broken: H-C in CC(=O)OC(=O)CCl 98.7, C-Cl in chloromethane, CCl 83.6
Formed: H-C in methane, C 104.7, C-Cl in O=C(CCl)OC(=O)CCl 75.6
ΔH = 182.3 - 180.3 = 2.0 kcal/mol

CC(=O)OC(=O)CS(C)=O + chlorine, ClCl -> CC(=O)OC(=O)Cl + CS(=O)CCl
Broken: C-C in CC(=O)OC(=O)CS(C)=O 89.6, Cl-Cl in chlorine, ClCl 57.8
Formed: C-Cl in CC(=O)OC(=O)Cl 81.1, C-Cl in CS(=O)CCl 81.5
ΔH = 147.4 - 162.6 = -15.2 kcal/mol

CC(=O)OC(=O)Cc1ccc(Cl)cc1 + ammonia, N -> Nc1ccc(Cl)cc1 + acetic anhydride, CC(=O)OC(C)=O
Broken: C-C in CC(=O)OC(=O)Cc1ccc(Cl)cc1 99.3, N-H in ammonia, N 107.2
Formed: C-N in Nc1ccc(Cl)cc1 104.5, C-H in acetic anhydride, CC(=O)OC(C)=O 97.7
ΔH = 206.5 - 202.2 = 4.3 kcal/mol

CC(=O)OC(=O)Cc1ccc([N+](=O)[O-])cc1 + hydrogen chloride, Cl -> acetyl chloride, CC(=O)Cl + O=C(O)Cc1ccc([N+](=O)[O-])cc1
Broken: C-O in CC(=O)OC(=O)Cc1ccc([N+](=O)[O-])cc1 91.1, Cl-H in hydrogen chloride, Cl 103.0
Formed: C-Cl in acetyl chloride, CC(=O)Cl 84.2, O-H in O=C(O)Cc1ccc([N+](=O)[O-])cc1 109.8
ΔH = 194.1 - 194.0 = 0.1 kcal/mol